Tautomeric equilibria, computed (isolated molecules, 298.15 K, machine-learned potential, ±1.5 kJ/mol)

tautomer A             tautomer B             ΔH (A to B) (kJ/mol)  ΔG (A to B) (kJ/mol)  B at equilibrium (%)
O=[N+]([O-])CC=NCS     [O-][N+](O)=C=CNCS     150                   151                   <1
O=[N+]([O-])CC=NCS     [O-][N+](O)=CC=NCS     16                    21                    <1
O=[N+]([O-])CC=NCS     O=[N+]([O-])C=CNCS     -25                   -22                   >99
Oc1ccc(S)nn1           O=c1ccc(=S)[nH][nH]1   21                    20                    <1
Oc1ccc(S)nn1           O=c1ccc(S)n[nH]1       -20                   -21                   >99
Oc1ccc(S)nn1           Oc1ccc(=S)[nH]n1       -11                   -10                   98
Nc1csc(NO)c1           NC1=CC(=NO)SC1         -42                   -40                   >99
Nc1csc(NO)c1           NC1=CSC(N=O)C1         63                    65                    <1
Nc1csc(NO)c1           N=C1C=C(NO)SC1         18                    18                    <1
Nc1csc(NO)c1           N=C1CSC(N=O)C1         61                    63                    <1
O=C(O)CCC[N+](=O)[O-]  O=[N+]([O-])CCC=C(O)O  94                    97                    <1
O=C(O)CCC[N+](=O)[O-]  [O-][N+](O)=CCC=C(O)O  133                   135                   <1
O=C(O)CCC[N+](=O)[O-]  O=C(O)CCC=[N+]([O-])O  56                    56                    <1
C=C(Br)COC=CO          C=C(Br)COCC=O          -18                   -22                   >99
CNc1nnc(OC)o1          CN=c1[nH]nc(OC)o1      28                    26                    <1